# Reaction enthalpies from bond strengths, calculated (gas phase, 298.15 K, bond dissociation enthalpies in kcal/mol, from a machine-learned potential, ±0.5 kcal/mol)

COCCC(C)C + BrBr -> COCBr + CC(C)CBr
Broken: C-C in COCCC(C)C 86.4, Br-Br in BrBr 46.0
Formed: C-Br in COCBr 69.3, C-Br in CC(C)CBr 71.8
ΔH = 132.4 - 141.1 = -8.7 kcal/mol

COCC(C)(C)C(C)C + OO -> CC(C)C(C)(C)O + COCO
Broken: C-C in COCC(C)(C)C(C)C 83.1, O-O in OO 50.1
Formed: C-O in CC(C)C(C)(C)O 95.6, C-O in COCO 97.7
ΔH = 133.2 - 193.3 = -60.1 kcal/mol

COC(=O)C[N+](=O)[O-] + OO -> CO + O=C(C[N+](=O)[O-])OO
Broken: C-O in COC(=O)C[N+](=O)[O-] 91.3, O-O in OO 50.1
Formed: C-O in CO 91.8, O-O in O=C(C[N+](=O)[O-])OO 46.4
ΔH = 141.4 - 138.2 = 3.2 kcal/mol

COc1ncccc1F + ClCl -> Cl + Fc1cccnc1OCCl
Broken: H-C in COc1ncccc1F 98.8, Cl-Cl in ClCl 57.8
Formed: H-Cl in Cl 103.0, C-Cl in Fc1cccnc1OCCl 82.6
ΔH = 156.6 - 185.6 = -29.0 kcal/mol

CC(=O)C(=O)CCC=O + O -> O=CCCO + CC(=O)C=O
Broken: C-C in CC(=O)C(=O)CCC=O 85.2, O-H in O 118.6
Formed: C-O in O=CCCO 95.7, C-H in CC(=O)C=O 88.6
ΔH = 203.8 - 184.3 = 19.5 kcal/mol